**Computed enthalpies of homolysis (gas phase, 298.15 K, machine-learned potential, ±1.8 kJ/mol)**

**CSC1CC(N)C(=O)O1**

bond	radicals formed	enthalpy of homolysis (kJ/mol)
C-S	[CH3] + NC1CC([S])OC1=O	318.8
C-S	C[S] + NC1C[CH]OC1=O	303.7
C-N	CSC1C[CH]C(=O)O1 + [NH2]	341.1
C-H	[CH2]SC1CC(N)C(=O)O1 + [H]	399.5
C-H	CS[C]1CC(N)C(=O)O1 + [H]	391.6
C-H	CSC1[CH]C(N)C(=O)O1 + [H]	417.6
C-H	CSC1C[C](N)C(=O)O1 + [H]	337.8
N-H	CSC1CC([NH])C(=O)O1 + [H]	420.8

**CCC(OC)OC**

bond	radicals formed	enthalpy of homolysis (kJ/mol)
C-C	[CH3] + [CH2]C(OC)OC	380.4
C-C	[CH2]C + CO[CH]OC	369.9
C-O	CC[CH]OC + C[O]	373.1
C-O	CCC([O])OC + [CH3]	345.2
C-H	[CH2]CC(OC)OC + [H]	423.7
C-H	C[CH]C(OC)OC + [H]	416.3
C-H	CC[C](OC)OC + [H]	403.7
C-H	[CH2]OC(CC)OC + [H]	405.8

**C=CCCC(=O)O**

bond	radicals formed	enthalpy of homolysis (kJ/mol)
C-C	[CH]=C + [CH2]CC(=O)O	420.2
C-C	[CH2]C=C + [CH2]C(=O)O	299.3
C-C	[CH2]CC=C + O=[C]O	390.4
C-O	C=CCC[C]=O + [OH]	457.6
C-H	[CH]=CCCC(=O)O + [H]	467.0
C-H	C=[C]CCC(=O)O + [H]	452.5
C-H	C=C[CH]CC(=O)O + [H]	358.1
C-H	C=CC[CH]C(=O)O + [H]	395.3
O-H	C=CCCC([O])=O + [H]	459.5

**C=CC=NN(C)C**

bond	radicals formed	enthalpy of homolysis (kJ/mol)
C-C	[CH]=C + [CH]=NN(C)C	448.0
N-N	C=CC=[N] + C[N]C	248.8
C-N	C=CC=N[N]C + [CH3]	273.4
C-H	[CH]=CC=NN(C)C + [H]	467.5
C-H	C=[C]C=NN(C)C + [H]	427.2
C-H	C=C[C]=NN(C)C + [H]	420.2
C-H	[CH2]N(C)N=CC=C + [H]	379.0